Reaction enthalpies from bond strengths (calculated, isolated molecules, 298.15 K, bond dissociation enthalpies in kJ/mol, machine-learned potential, ±1.8 kJ/mol):

C#CCC=CC + [H][H] (hydrogen) → C#CCC=C (allylacetylene) + C (methane)
Broken: C-C in C#CCC=CC 429, H-H in [H][H] (hydrogen) 435
Formed: C-H in C#CCC=C (allylacetylene) 469, C-H in C (methane) 438
ΔH = 864 - 907 = -43 kJ/mol